## Computed reaction enthalpies from bond strengths (gas phase, 298.15 K, bond dissociation enthalpies in kJ/mol, ±2 kJ/mol)

CN(C)CCCCBr + C → CBr + CCCCN(C)C; broken Br-C in CN(C)CCCCBr 303, C-H in C 438; formed Br-C in CBr 294, C-H in CCCCN(C)C 424; ΔH 741 - 718 = 23 kJ/mol

COCCC[N+](=O)[O-] + BrBr → COCCC(Br)[N+](=O)[O-] + Br; broken C-H in COCCC[N+](=O)[O-] 406, Br-Br in BrBr 192; formed C-Br in COCCC(Br)[N+](=O)[O-] 263, H-Br in Br 365; ΔH 598 - 628 = -30 kJ/mol

O=CC=CC(O)F + C → CC(O)F + C=CC=O; broken C-C in O=CC=CC(O)F 423, C-H in C 438; formed C-C in CC(O)F 390, C-H in C=CC=O 468; ΔH 861 - 858 = 3 kJ/mol

CC(=O)CCCCCN + OO → CC(=O)CCCCCO + NO; broken C-N in CC(=O)CCCCCN 360, O-O in OO 210; formed C-O in CC(=O)CCCCCO 400, N-O in NO 266; ΔH 570 - 666 = -96 kJ/mol